Calculated geometry (gas phase, Å, at the energy minimum)

27
C9H13N3OS
C 1.5306 1.6134 -1.3855
C 2.8591 1.2796 -2.0182
H -2.0997 0.6453 2.0718
H -1.7302 -1.3259 -1.1718
S -1.1865 -2.4275 1.9451
H -3.5523 -0.1312 -0.5136
H -0.4753 2.0153 0.0431
H -4.2765 0.5032 1.0595
H 2.6732 0.7724 -2.9626
H 2.1896 -3.0025 2.1106
H 3.4855 0.6521 -1.3884
H -1.4509 0.3622 -1.6580
C -0.2709 -1.2283 1.1315
C 1.1940 -2.6280 1.9285
N 0.1532 -3.2755 2.3937
C -2.1901 0.2887 1.0501
H -0.0948 -0.7566 -1.5030
N 1.0166 -1.4775 1.2164
C -3.4002 0.2122 0.4990
O 0.7312 2.3604 -1.9252
N 1.3004 1.0294 -0.1794
H 1.9131 0.3011 0.1463
C 0.0356 1.1680 0.4960
H 0.2073 1.3851 1.5516
C -1.0574 -0.4741 -1.0821
H 3.3799 2.2082 -2.2378
C -0.8844 -0.0694 0.3824
SMILES: C=C[C@@](C)(CNC(C)=O)c1ncns1

46
C15H23N5O3
H -1.1506 0.9263 0.4591
C -1.9598 -0.8850 1.1876
N -1.5833 0.0874 0.1000
H -1.5414 -2.9613 -2.7903
C -2.1082 -0.1937 -3.0155
O 0.3301 1.8149 -1.0828
C -1.4165 -2.0129 -0.7523
C -1.4979 -0.4431 2.5776
C -1.4716 -2.3058 0.7366
H 3.6208 5.6606 -0.9073
H 2.9876 0.4695 -0.0818
H -1.8146 -1.0419 4.6349
H -2.2609 -0.5690 -4.0279
C -0.8712 -0.8164 -2.4131
C 3.5403 4.6062 -0.7147
N 4.2901 2.5859 -0.0761
H -1.5390 1.5167 -2.3087
O -1.9608 1.2090 -3.1190
H 0.0002 -0.4391 -2.9488
H 5.5086 4.2072 -0.0405
H 0.2554 0.0321 3.7349
N 1.6874 -1.2521 -0.2636
H 2.2200 -2.9901 0.0605
H -2.4564 -1.7640 -0.9853
C -2.0423 -1.4013 3.6318
H -1.9486 0.5400 2.7530
H -2.9953 -0.4448 -2.4252
H -1.5939 -2.3898 3.5226
C 0.7126 -0.4750 -0.5494
H 0.1247 -2.7814 -2.1849
C 1.1330 0.9763 -0.6979
O 1.3678 -2.5985 -0.1486
C -0.8791 -2.3688 -2.1622
H 0.4259 0.4426 2.0360
C -0.7649 -0.6606 -0.8374
C 0.0124 -0.2948 2.7238
H -3.0527 -0.9160 1.2185
C 2.4829 3.7356 -0.8561
C 3.0172 2.4981 -0.4429
H -2.1950 -3.0654 1.0274
N 4.5836 3.8874 -0.2532
N 2.4139 1.2470 -0.3703
H 0.5255 -1.2413 2.5500
H -3.1238 -1.5104 3.5479
H 1.4891 3.9379 -1.2018
H -0.5012 -2.5583 1.1554
SMILES: CC(C)[C@@H]1C[C@@H]2C[C@@H](CO)[C@@]2(/C(=N\O)C(=O)Nc2cc[nH]n2)N1

20
C8H7BrFNO2
C -1.3331 -0.0653 -1.7633
H -0.4385 2.1073 -0.4164
N 2.7043 0.1524 2.3006
O 3.2827 -0.8862 2.5825
C 1.0335 1.2661 0.8844
H 1.2941 2.1947 1.3666
H 1.9212 -2.0090 0.9781
H -2.8544 0.8158 -0.4692
C 1.6784 0.0957 1.2511
H -1.2529 -0.9667 -2.3687
H -1.2546 0.7970 -2.4286
C -2.7209 -0.0102 -1.1625
C 0.4165 -1.1693 -0.3251
Br -3.1218 -1.6120 -0.1422
C 1.3916 -1.1246 0.6616
C -0.2545 -0.0125 -0.7187
F -3.6429 0.1045 -2.1590
O 2.9146 1.2348 2.8275
C 0.0667 1.2010 -0.1087
H 0.1700 -2.1135 -0.7898
SMILES: O=[N+]([O-])c1ccc(C[C@@H](F)Br)cc1

26
C9H13NO2S
C 2.8176 0.8395 0.8187
C 2.0389 3.0807 1.1640
C 0.7960 2.7282 0.6656
O -0.6950 1.1868 -0.2534
H -2.9686 -3.2069 -0.5133
H 4.0301 2.4118 1.6329
H -1.7144 -4.2591 -1.2220
H -2.9435 0.3638 -1.0368
C 3.0610 2.1364 1.2435
H -0.6761 -0.6847 1.3601
C -1.9723 -3.2380 -0.9520
S -0.7757 -2.7500 0.2905
H -1.9831 0.4834 -2.3486
H -0.0068 3.4481 0.5959
H 1.4198 -0.5580 -0.0021
C -1.0231 -0.1382 -0.6933
H 3.5982 0.0939 0.8763
C 1.5723 0.4649 0.3122
N -2.1789 -0.0789 -1.5312
H -1.9127 -2.5742 -1.8091
H 2.2108 4.0961 1.4922
C 0.5622 1.4213 0.2348
H -0.1908 -0.5373 -1.2748
O 0.5477 -2.6997 -0.3868
H -2.3317 -1.0065 0.8161
C -1.2820 -1.0233 0.5205
SMILES: C[S@@](=O)C[C@@H](N)Oc1ccccc1

40
C15H18N4O2Si
C -1.8129 -1.2128 -0.6016
Si 1.0174 2.6398 1.0920
N 0.7911 -3.3219 -1.9955
C -0.3111 -2.6799 -1.8823
O 0.3076 1.8807 2.3778
N 0.1018 -4.0883 -4.2349
N -4.3092 0.9149 0.6172
O 1.9686 -5.1889 -4.6489
H 3.3742 2.5831 0.3621
H -2.6028 0.4174 3.0623
C 0.9957 -4.0036 -3.1827
N 2.1233 -4.6402 -3.3732
C -1.2470 -0.4353 1.6368
H -0.2246 4.7738 1.2844
H 2.8879 1.0434 1.0723
C -3.3374 0.2852 0.5779
C -0.6204 -1.9236 -0.6708
H -1.0013 0.0247 3.6992
H 0.3300 1.0046 -0.6397
H 3.2492 2.4207 2.1148
H -1.6386 2.2819 1.7598
H -2.5044 -1.2228 -1.4337
C -2.1191 -0.4722 0.5412
H 0.4581 -5.1480 -6.0472
H -0.8293 2.3350 -0.5547
C -1.0851 1.8579 2.6042
H 1.1858 -2.4460 0.3512
C -1.5357 0.4185 2.8351
C -0.0560 -1.1608 1.5479
C 0.2598 -1.8928 0.4171
C 0.7614 -4.8141 -5.0696
H 1.2964 5.0086 0.4311
H -1.0520 -2.6697 -2.6830
H -1.3179 2.4560 3.4869
C 0.2316 2.0832 -0.5049
C 2.7973 2.1262 1.1674
H 0.6317 -1.1299 2.3814
H 1.2888 4.8389 2.1875
C 0.8275 4.4841 1.2652
H 0.7197 2.5724 -1.3503
SMILES: C[Si](C)(C)OCCc1ccc(/C=N/c2ncon2)cc1C#N

40
C15H18N4O2Si
H -0.6319 1.0469 0.3197
C 0.7077 -1.5920 -2.5021
C 0.0810 -2.0420 -0.1086
H 2.3555 2.3056 1.6237
C -0.8083 -1.9986 0.9529
H 0.7995 1.0771 3.8573
O 1.9087 0.1741 -1.4100
C -0.2270 1.8160 -0.3401
C -2.5353 -1.2246 -0.5281
H 3.3390 2.9289 -1.7610
N -2.3864 -0.4740 -3.9413
H -4.1464 -1.6578 1.5550
H 0.4911 0.5144 -2.8946
Si 1.6005 1.5923 -0.6163
H -0.4138 2.7826 0.1329
H 1.0980 -2.3693 0.0555
C 1.2890 -0.1859 -2.6262
O 0.1266 -0.7020 4.6418
C -3.1144 -1.4738 1.8448
H 1.5206 -2.2870 -2.2943
C -1.6262 -1.2481 -1.5856
H 1.7907 3.0666 -2.5943
N -1.0261 -1.4817 4.4384
C 2.2627 3.0205 -1.6111
H -0.7912 1.8015 -1.2746
N -1.0643 0.3611 3.1165
H 3.5623 1.2739 0.8522
H 2.0288 -0.1691 -3.4284
H 0.2543 -1.8691 -3.4548
C -2.0580 -0.8267 -2.8876
C 2.4925 1.4178 1.0037
C -1.6742 -0.8084 3.5251
C 0.0067 0.3485 3.8372
C -2.1243 -1.5679 0.7558
N -2.9309 -1.1932 3.0755
H 2.1104 0.5544 1.5509
C -0.2984 -1.6522 -1.3925
H 2.0708 3.9715 -1.1117
H -3.5558 -0.9146 -0.7097
H -0.4835 -2.3156 1.9338
SMILES: C[Si](C)(C)OCCc1ccc(/C=N\c2ncon2)cc1C#N